Conformers (calculated, isolated molecules, atoms numbered as in the SMILES, hydrogens last, machine-learned potential, ±0.4 kJ/mol):

**O=[N+]([O-])/C=C/OCCl**

conformer: shape | relative energy (kJ/mol)
1: O1-N2-C4-C5 -179°; C4-C5-O6-C7 -5°; C5-O6-C7-Cl8 75° | 0.0
2: O1-N2-C4-C5 -1°; C4-C5-O6-C7 175°; C5-O6-C7-Cl8 -72° | 2.5
3: O1-N2-C4-C5 180°; C4-C5-O6-C7 0°; C5-O6-C7-Cl8 179° | 9.7
4: O1-N2-C4-C5 -1°; C4-C5-O6-C7 180°; C5-O6-C7-Cl8 180° | 16.6

**O=[N+]([O-])/C=C\OCCl**

1: O1-N2-C4-C5 179°; C4-C5-O6-C7 177°; C5-O6-C7-Cl8 70° | 0.0
2: O1-N2-C4-C5 -149°; C4-C5-O6-C7 17°; C5-O6-C7-Cl8 55° | 8.1
3: O1-N2-C4-C5 163°; C4-C5-O6-C7 -33°; C5-O6-C7-Cl8 -133° | 13.4

**CN(Cc1ccc([N+](=O)[O-])cc1)[N+](=O)[O-]**

1: C1-N2-C3-C4 64°; N2-C3-C4-C5 87°; C6-C7-N8-O9 1°; C1-N2-N13-O14 17° | 0.0
2: C1-N2-C3-C4 -72°; N2-C3-C4-C5 -49°; C6-C7-N8-O9 -179°; C1-N2-N13-O14 17° | 3.1
3: C1-N2-C3-C4 69°; N2-C3-C4-C5 -125°; C6-C7-N8-O9 1°; C1-N2-N13-O14 165° | 3.2
4: C1-N2-C3-C4 136°; N2-C3-C4-C5 127°; C6-C7-N8-O9 180°; C1-N2-N13-O14 162° | 5.8